**Isomers (calculated, isolated molecules, 298.15 K, machine-learned potential, ±1 kJ/mol)**

C4H5ClS:

| isomer | ΔH relative to the lowest isomer listed (kJ/mol) |
| --- | --- |
| C#CCSCCl | 0 |
| CSC1=C[C@@H]1Cl | 36 |

C6H11NO2:

| isomer | ΔH relative to the lowest isomer listed (kJ/mol) |
| --- | --- |
| C=CC/C(CCO)=N\O | 0 |
| C=CC/C(CCO)=N/O | 3 |

C10H11ClFN3O7S:

| isomer | ΔH relative to the lowest isomer listed (kJ/mol) |
| --- | --- |
| O=C(O)N1S[C@@H](OCc2onc(C[C@H](O)[N+](=O)[O-])c2Cl)C[C@@H]1F | 0 |
| O=C(O)N1S[C@@H](OCc2onc(C[C@@H](O)[N+](=O)[O-])c2Cl)C[C@@H]1F | 11 |
| O=C(O)N1S[C@@H](OCc2onc(C[C@@H](O)[N+](=O)[O-])c2Cl)C[C@H]1F | 18 |
| O=C(O)N1S[C@@H](OCc2onc(C[C@H](O)[N+](=O)[O-])c2Cl)C[C@H]1F | 24 |

C7H9N:

| isomer | ΔH relative to the lowest isomer listed (kJ/mol) |
| --- | --- |
| C=C/C=C/CCC#N | 0 |
| C=C/C=C\CCC#N | 6 |